Computed conformers (gas phase, atoms numbered as in the SMILES, hydrogens last, ±0.1 kcal/mol):

C[C@@H](C=O)O[C@@H](Cc1nnc(O)nc1Br)B(O)O:

conformer	shape	ΔE (kcal/mol)
1	C1-C2-C3-O4 120°; C1-C2-O5-C6 143°; C2-O5-C6-C7 68°; O5-C6-C7-C8 65°; C6-C7-C8-N9 22°; hydrogen bond O17-H···O5 2.20 Å	0.00
2	C1-C2-C3-O4 -90°; C1-C2-O5-C6 170°; C2-O5-C6-C7 141°; O5-C6-C7-C8 69°; C6-C7-C8-N9 20°	2.98
3	C1-C2-C3-O4 -88°; C1-C2-O5-C6 171°; C2-O5-C6-C7 148°; O5-C6-C7-C8 179°; C6-C7-C8-N9 -101°; hydrogen bond O17-H···O5 2.25 Å	3.44
4	C1-C2-C3-O4 -109°; C1-C2-O5-C6 166°; C2-O5-C6-C7 149°; O5-C6-C7-C8 -63°; C6-C7-C8-N9 102°	8.28
5	C1-C2-C3-O4 121°; C1-C2-O5-C6 142°; C2-O5-C6-C7 71°; O5-C6-C7-C8 -178°; C6-C7-C8-N9 -92°	9.59

C[C@@H](C=O)O[C@]1([C@@H](N)[Si](C)(C)C)CCNN1CC(N)=O:

conformer	shape	ΔE (kcal/mol)
1	C1-C2-C3-O4 -113°; C1-C2-O5-C6 145°; C2-O5-C6-C7 58°; O5-C6-C7-N8 43°; C6-C7-N8-H27 -131°	0.00
2	C1-C2-C3-O4 -38°; C1-C2-O5-C6 117°; C2-O5-C6-C7 -177°; O5-C6-C7-N8 -172°; C6-C7-N8-H27 -170°	2.38
3	C1-C2-C3-O4 126°; C1-C2-O5-C6 137°; C2-O5-C6-C7 152°; O5-C6-C7-N8 -70°; C6-C7-N8-H27 -69°	2.46
4	C1-C2-C3-O4 -32°; C1-C2-O5-C6 115°; C2-O5-C6-C7 -173°; O5-C6-C7-N8 -173°; C6-C7-N8-H27 111°	3.43
5	C1-C2-C3-O4 127°; C1-C2-O5-C6 73°; C2-O5-C6-C7 47°; O5-C6-C7-N8 52°; C6-C7-N8-H27 61°; hydrogen bond N15-H···O20 2.04 Å	6.30

C[C@@H]1[C@@H](/N=C/c2cccc(F)c2)CC[C@H]1O[C@H](C)C=O:

conformer	shape	ΔE (kcal/mol)
1	C2-C3-N4-C5 -114°; N4-C5-C6-C7 -180°; C14-C15-O16-C17 -74°; C15-O16-C17-C18 -160°; O16-C17-C19-O20 -149°	0.00
2	C2-C3-N4-C5 -115°; N4-C5-C6-C7 179°; C14-C15-O16-C17 -71°; C15-O16-C17-C18 -159°; O16-C17-C19-O20 -149°	0.10
3	C2-C3-N4-C5 -114°; N4-C5-C6-C7 1°; C14-C15-O16-C17 -72°; C15-O16-C17-C18 -159°; O16-C17-C19-O20 -148°	0.18
4	C2-C3-N4-C5 -117°; N4-C5-C6-C7 2°; C14-C15-O16-C17 -65°; C15-O16-C17-C18 -67°; O16-C17-C19-O20 164°	0.55
5	C2-C3-N4-C5 -118°; N4-C5-C6-C7 0°; C14-C15-O16-C17 -79°; C15-O16-C17-C18 -81°; O16-C17-C19-O20 156°	0.67

C[C@@H]1[C@@H](/N=C\c2cccc(F)c2)CC[C@@H]1O[C@H](C)C=O:

conformer	shape	ΔE (kcal/mol)
1	C2-C3-N4-C5 -134°; N4-C5-C6-C7 137°; C14-C15-O16-C17 83°; C15-O16-C17-C18 -168°; O16-C17-C19-O20 -152°	0.00
2	C2-C3-N4-C5 -127°; N4-C5-C6-C7 54°; C14-C15-O16-C17 85°; C15-O16-C17-C18 -164°; O16-C17-C19-O20 2°	1.10
3	C2-C3-N4-C5 -109°; N4-C5-C6-C7 43°; C14-C15-O16-C17 170°; C15-O16-C17-C18 -77°; O16-C17-C19-O20 169°	2.04
4	C2-C3-N4-C5 -105°; N4-C5-C6-C7 41°; C14-C15-O16-C17 134°; C15-O16-C17-C18 -166°; O16-C17-C19-O20 7°	2.44
5	C2-C3-N4-C5 -142°; N4-C5-C6-C7 141°; C14-C15-O16-C17 141°; C15-O16-C17-C18 -162°; O16-C17-C19-O20 8°	2.69

C[C@@H]1[C@@H](/N=C\c2cccc(F)c2)CC[C@H]1O[C@H](C)C=O:

conformer	shape	ΔE (kcal/mol)
1	C2-C3-N4-C5 -134°; N4-C5-C6-C7 137°; C14-C15-O16-C17 -79°; C15-O16-C17-C18 -164°; O16-C17-C19-O20 -142°	0.00
2	C2-C3-N4-C5 -131°; N4-C5-C6-C7 -47°; C14-C15-O16-C17 -78°; C15-O16-C17-C18 -162°; O16-C17-C19-O20 -146°	0.01
3	C2-C3-N4-C5 -133°; N4-C5-C6-C7 137°; C14-C15-O16-C17 -64°; C15-O16-C17-C18 -68°; O16-C17-C19-O20 167°	0.41
4	C2-C3-N4-C5 -132°; N4-C5-C6-C7 -48°; C14-C15-O16-C17 -134°; C15-O16-C17-C18 -168°; O16-C17-C19-O20 -1°	0.98
5	C2-C3-N4-C5 -133°; N4-C5-C6-C7 -46°; C14-C15-O16-C17 -133°; C15-O16-C17-C18 -170°; O16-C17-C19-O20 -1°	0.98

C[C@@H](C=O)Oc1c(/C(=N\O)NO)csc1S(N)(=O)=O:

conformer	shape	ΔE (kcal/mol)
1	C1-C2-C3-O4 101°; C1-C2-O5-C6 179°; C2-O5-C6-C7 157°; C6-C7-C8-N9 135°; C8-N9-O10-H25 -176°; hydrogen bond O12-H···O4 1.89 Å	0.00
2	C1-C2-C3-O4 124°; C1-C2-O5-C6 168°; C2-O5-C6-C7 111°; C6-C7-C8-N9 58°; C8-N9-O10-H25 176°; hydrogen bond N11-H···O4 2.28 Å; hydrogen bond O12-H···N9 2.00 Å	0.72
3	C1-C2-C3-O4 116°; C1-C2-O5-C6 130°; C2-O5-C6-C7 62°; C6-C7-C8-N9 -90°; C8-N9-O10-H25 -171°; hydrogen bond O12-H···O4 2.21 Å	1.14
4	C1-C2-C3-O4 123°; C1-C2-O5-C6 157°; C2-O5-C6-C7 123°; C6-C7-C8-N9 54°; C8-N9-O10-H25 -176°; hydrogen bond O12-H···O4 1.94 Å	2.45
5	C1-C2-C3-O4 -34°; C1-C2-O5-C6 87°; C2-O5-C6-C7 -97°; C6-C7-C8-N9 139°; C8-N9-O10-H25 -178°; hydrogen bond O12-H···N9 1.95 Å	4.30